Computed geometry (isolated molecules, Å, at the energy minimum)

**CC(C)[C@@H]1C[C@@H](N(C)C)[C@@H](C)[C@@H](S)C1, C12H25NS**

Rotational constants (GHz): 0.604, 0.550, 0.327

39
CC(C)[C@@H]1C[C@@H](N(C)C)[C@@H](C)[C@@H](S)C1
C -1.0301 1.1628 2.7685
C -0.1599 1.6296 1.6043
C 0.1372 3.1187 1.7639
C -0.8264 1.3300 0.2463
C -1.1415 -0.1562 0.0352
C 0.1125 -1.0090 -0.1655
N -0.2234 -2.4297 -0.3229
C 0.9776 -3.2394 -0.4634
C -0.9908 -2.9347 0.8060
C 0.9274 -0.4889 -1.3700
C 0.2387 -0.7727 -2.7006
C 1.2414 0.9993 -1.1469
S 2.3413 1.7033 -2.4134
C -0.0156 1.8356 -0.9505
H -2.0195 1.6227 2.7149
H -0.5796 1.4533 3.7174
H -1.1605 0.0821 2.7858
H 0.7901 1.0915 1.6657
H 0.5081 3.3268 2.7673
H 0.8868 3.4713 1.0580
H -0.7703 3.7084 1.6152
H -1.7813 1.8686 0.2532
H -1.7174 -0.5215 0.8802
H -1.7795 -0.2692 -0.8447
H 0.7528 -0.8998 0.7312
H 1.5036 -3.0026 -1.3841
H 0.6948 -4.2893 -0.5046
H 1.6744 -3.1027 0.3797
H -0.5018 -2.7293 1.7726
H -1.9893 -2.5088 0.8241
H -1.0952 -4.0130 0.7038
H 1.8918 -0.9987 -1.3783
H 0.8976 -0.5220 -3.5303
H -0.0215 -1.8266 -2.7698
H -0.6844 -0.2059 -2.8174
H 1.8582 1.0773 -0.2472
H 1.4327 1.7877 -3.3920
H 0.2523 2.8842 -0.8408
H -0.6315 1.7669 -1.8510

**CC(C)[C@@H]1C[C@@H](S)[C@@H](C)[C@H](N(C)C)C1, C12H25NS**

Rotational constants (GHz): 0.646, 0.496, 0.348

39
CC(C)[C@@H]1C[C@@H](S)[C@@H](C)[C@H](N(C)C)C1
C 0.5541 0.7739 3.4407
C -0.7356 0.5378 2.6614
C -1.3246 -0.8227 3.0224
C -0.5272 0.7434 1.1523
C -1.8522 0.8005 0.3950
C -1.6573 1.1040 -1.0889
S -1.1001 2.8450 -1.2305
C -0.7111 0.0854 -1.7400
C -0.5247 0.3366 -3.2281
C 0.6202 0.0281 -0.9834
N 1.5781 -0.8518 -1.6569
C 1.2673 -2.2649 -1.5581
C 2.9438 -0.6040 -1.2402
C 0.3783 -0.2976 0.4958
H 1.2961 0.0056 3.2203
H 0.9899 1.7436 3.1980
H 0.3652 0.7472 4.5138
H -1.4532 1.3038 2.9747
H -1.5233 -0.8719 4.0931
H -0.6308 -1.6289 2.7811
H -2.2629 -1.0166 2.5040
H -0.0405 1.7202 1.0425
H -2.3529 -0.1693 0.4668
H -2.5149 1.5441 0.8427
H -2.6227 1.0562 -1.5929
H -1.3261 2.9809 -2.5407
H -1.2179 -0.8801 -1.6127
H -0.0144 -0.4974 -3.7027
H 0.0828 1.2268 -3.3931
H -1.4903 0.4817 -3.7168
H 1.0553 1.0308 -1.0422
H 0.2427 -2.4521 -1.8753
H 1.3939 -2.6704 -0.5438
H 1.9299 -2.8194 -2.2221
H 3.1773 0.4529 -1.3609
H 3.1445 -0.8862 -0.1956
H 3.6207 -1.1785 -1.8723
H -0.0921 -1.2824 0.5729
H 1.3343 -0.3545 1.0196

**CC(C)[C@@H]1C[C@H](S)[C@@H](C)[C@@H](N(C)C)C1, C12H25NS**

Rotational constants (GHz): 0.688, 0.488, 0.327

39
CC(C)[C@@H]1C[C@H](S)[C@@H](C)[C@@H](N(C)C)C1
C -2.2656 2.1065 1.6192
C -2.3792 0.6673 1.1261
C -2.6076 -0.2714 2.3072
C -1.1783 0.2792 0.2484
C -1.4356 -1.0088 -0.5322
C -0.2527 -1.4178 -1.4074
S -0.6426 -2.9466 -2.3158
C 1.0401 -1.4964 -0.5882
C 2.2106 -2.1427 -1.3308
C 1.3068 -0.1163 0.0653
N 1.4607 0.9894 -0.8931
C 2.6913 0.8883 -1.6642
C 1.4621 2.2854 -0.2266
C 0.1355 0.1504 1.0175
H -2.1156 2.7987 0.7899
H -3.1701 2.4060 2.1488
H -1.4300 2.2215 2.3117
H -3.2615 0.6093 0.4798
H -3.5155 0.0103 2.8405
H -2.7172 -1.3091 1.9945
H -1.7818 -0.2168 3.0177
H -1.0537 1.0780 -0.4892
H -1.6340 -1.8289 0.1660
H -2.3261 -0.9012 -1.1539
H -0.1111 -0.6786 -2.2000
H -0.8514 -3.7100 -1.2347
H 0.8282 -2.1493 0.2667
H 3.1603 -1.8641 -0.8740
H 2.1209 -3.2259 -1.2953
H 2.2377 -1.8705 -2.3842
H 2.2306 -0.2066 0.6661
H 2.6756 0.0291 -2.3217
H 2.7914 1.7783 -2.2826
H 3.5816 0.8178 -1.0189
H 1.6842 3.0538 -0.9643
H 0.4907 2.5124 0.2036
H 2.2204 2.3485 0.5704
H 0.3254 1.0278 1.6333
H 0.0758 -0.6970 1.7044

**C#CCC(=O)CNC(C)=O, C7H9NO2**

Rotational constants (GHz): 2.372, 0.692, 0.542

19
C#CCC(=O)CNC(C)=O
C 2.2815 -2.5442 1.6480
C 2.1352 -1.3598 1.8081
C 1.9381 0.0747 1.9794
C 0.8028 0.6814 1.1657
O 0.4345 1.8106 1.3956
C 0.1912 -0.1482 0.0698
N -0.7978 0.6210 -0.6240
C -1.5023 0.0798 -1.6484
C -2.5422 0.9734 -2.2753
O -1.3069 -1.0633 -2.0254
H 2.4120 -3.5888 1.5096
H 2.8432 0.6133 1.6900
H 1.7525 0.3228 3.0238
H 0.9821 -0.4945 -0.6018
H -0.2323 -1.0570 0.5060
H -0.9626 1.5580 -0.2983
H -2.4872 2.0008 -1.9228
H -3.5265 0.5704 -2.0457
H -2.4153 0.9497 -3.3541

**COC(=O)CNC(=O)c1cccc(C=O)c1, C11H11NO4**

Rotational constants (GHz): 1.827, 0.184, 0.169

27
COC(=O)CNC(=O)c1cccc(C=O)c1
C 2.2975 -1.1477 5.0387
O 1.9325 -1.7079 3.7688
C 1.3907 -0.8423 2.9148
O 1.2102 0.3270 3.1496
C 1.0267 -1.5147 1.6172
N 0.5204 -0.5198 0.7133
C 0.0405 -0.8805 -0.4992
O 0.0437 -2.0436 -0.8722
C -0.4898 0.2213 -1.3629
C -0.2002 1.5682 -1.1563
C -0.7181 2.5427 -2.0089
C -1.5298 2.1769 -3.0697
C -1.8179 0.8271 -3.2845
C -2.6778 0.4169 -4.4165
O -3.1810 1.1895 -5.1993
C -1.2955 -0.1438 -2.4398
H 2.7372 -1.9639 5.5982
H 3.0137 -0.3429 4.9005
H 1.4165 -0.7624 5.5443
H 0.2899 -2.2959 1.8130
H 1.9067 -2.0125 1.2094
H 0.3931 0.4046 1.0882
H 0.4513 1.8750 -0.3491
H -0.4774 3.5824 -1.8410
H -1.9447 2.9121 -3.7447
H -2.8398 -0.6710 -4.5098
H -1.4988 -1.1947 -2.6021